## Computed bonds broken and formed (isolated molecules, 298.15 K, bond dissociation enthalpies in kcal/mol, ±0.5 kcal/mol)

CC(C)(C)C(=O)C(=O)S + hydrogen bromide, Br -> CC(C)(C)Br + O=CC(=O)S
Broken: C-C in CC(C)(C)C(=O)C(=O)S 83.1, Br-H in hydrogen bromide, Br 87.2
Formed: C-Br in CC(C)(C)Br 71.1, C-H in O=CC(=O)S 91.8
ΔH = 170.3 - 162.9 = 7.4 kcal/mol